## Calculated enthalpies of homolysis (isolated molecules, 298.15 K, some bonds left out, ±0.5 kcal/mol)

### c1ccn(C2CC2)c1

bond,radicals formed,enthalpy of homolysis (kcal/mol)
C-H,[c]1cccn1C1CC1 + [H] (hydrogen atom),119.9
C-H,[c]1ccn(C2CC2)c1 + [H] (hydrogen atom),119.1
C-H,[CH]1CC1n1cccc1 + [H] (hydrogen atom),109.6
C-H,c1ccn([C]2CC2)c1 + [H] (hydrogen atom),101.3
C-N,C1=C[N]C=C1 + [CH]1CC1,89.2

### O=C(O)Cc1cccs1 (2-carboxymethylthiophene)

bond,radicals formed,enthalpy of homolysis (kcal/mol)
C-H,O=C(O)Cc1cc[c]s1 + [H] (hydrogen atom),117.8
C-H,O=C(O)Cc1c[c]cs1 + [H] (hydrogen atom),115.8
C-H,O=C(O)Cc1[c]ccs1 + [H] (hydrogen atom),115.5
O-H,[O]C(=O)Cc1cccs1 + [H] (hydrogen atom),109.1
C-O,O=[C]Cc1cccs1 + [OH] (hydroxyl radical),108.7
C-C,[CH2]C(=O)O + [c]1cccs1,102.2
C-H,O=C(O)[CH]c1cccs1 + [H] (hydrogen atom),78.6
C-C,O=[C]O + [CH2]c1cccs1,76.1

### C=CC(CF)OC#N

bond,radicals formed,enthalpy of homolysis (kcal/mol)
C-H,[CH]=CC(CF)OC#N + [H] (hydrogen atom),111.7
C-F,[CH2]C(C=C)OC#N + [F] (fluorine atom),111.0
C-O,C=CC([O])CF + [C]#N,109.8
C-H,C=[C]C(CF)OC#N + [H] (hydrogen atom),109.6
C-C,[CH]=C (vinyl radical) + N#CO[CH]CF,101.3
C-H,C=CC([CH]F)OC#N + [H] (hydrogen atom),99.4
C-H,C=C[C](CF)OC#N + [H] (hydrogen atom),85.9
C-C,C=C[CH]OC#N + [CH2]F,77.0
C-O,C=C[CH]CF + N#C[O],51.5

### NC(=S)NC(F)F

bond,radicals formed,enthalpy of homolysis (kcal/mol)
C-F,NC(=S)N[CH]F + [F] (fluorine atom),118.3
C-H,NC(=S)N[C](F)F + [H] (hydrogen atom),100.9
N-H,[NH]C(=S)NC(F)F + [H] (hydrogen atom),96.3
N-H,NC(=S)[N]C(F)F + [H] (hydrogen atom),96.3
C-N,[NH2] (amino radical) + FC(F)N[C]=S,93.7
C-N,N[C]=S + [NH]C(F)F,92.6
C-N,[NH]C(N)=S + F[CH]F,87.5

### CS(=O)C(N)(O)CN

bond,radicals formed,enthalpy of homolysis (kcal/mol)
N-H,CS(=O)C(N)(O)C[NH] + [H] (hydrogen atom),101.8
C-H,[CH2]S(=O)C(N)(O)CN + [H] (hydrogen atom),99.9
C-O,CS(=O)[C](N)CN + [OH] (hydroxyl radical),96.0
C-H,CS(=O)C(N)(O)[CH]N + [H] (hydrogen atom),89.2
C-N,CS(=O)[C](O)CN + [NH2] (amino radical),87.4
C-N,[CH2]C(N)(O)S(C)=O + [NH2] (amino radical),86.3
C-C,CS(=O)[C](N)O + [CH2]N,79.9
C-S,[CH3] (methyl radical) + NCC(N)(O)[S]=O,56.1
C-S,C[S]=O + NC[C](N)O,51.4

### Nc1c[nH]c(N)n1

bond,radicals formed,enthalpy of homolysis (kcal/mol)
C-N,Nc1c[nH][c]n1 + [NH2] (amino radical),110.2
C-N,[NH2] (amino radical) + Nc1n[c]c[nH]1,108.3
C-H,Nc1[c][nH]c(N)n1 + [H] (hydrogen atom),107.1
N-H,[NH]c1c[nH]c(N)n1 + [H] (hydrogen atom),83.5
N-H,[NH]c1nc(N)c[nH]1 + [H] (hydrogen atom),78.8
N-H,NC1=C[N]C(N)=N1 + [H] (hydrogen atom),71.2